**Calculated bond strengths (gas phase, 298.15 K, ±1.9 kJ/mol)**

**O=C(C=CCF)CF**

bond	radicals formed	bond dissociation enthalpy (kJ/mol)
C-C	O=[C]CF + [CH]=CCF	410
C-C	[CH]=CC(=O)CF + [CH2]F	434
C-F	[CH2]C=CC(=O)CF + [F]	390
C-C	O=[C]C=CCF + [CH2]F	347
C-F	[CH2]C(=O)C=CCF + [F]	432
C-H	O=C([C]=CCF)CF + [H]	473
C-H	O=C(C=[C]CF)CF + [H]	461
C-H	O=C(C=C[CH]F)CF + [H]	335
C-H	O=C([CH]F)C=CCF + [H]	377

**FC(F)c1c[nH]cn1**

bond	radicals formed	bond dissociation enthalpy (kJ/mol)
C-F	[F] + F[CH]c1c[nH]cn1	459
C-C	F[CH]F + [c]1c[nH]cn1	467
C-H	F[C](F)c1c[nH]cn1 + [H]	428
C-H	FC(F)c1[c][nH]cn1 + [H]	508
N-H	FC(F)C1=C[N]C=N1 + [H]	409
C-H	FC(F)c1c[nH][c]n1 + [H]	491

**FCCCl**

bond	radicals formed	bond dissociation enthalpy (kJ/mol)
C-F	[F] + [CH2]CCl	465
C-C	[CH2]F + [CH2]Cl	375
C-Cl	[CH2]CF + [Cl]	352
C-H	F[CH]CCl + [H]	412
C-H	FC[CH]Cl + [H]	410

**O=C(S)C=CCO**

bond	radicals formed	bond dissociation enthalpy (kJ/mol)
C-S	O=[C]C=CCO + [SH]	310
C-C	O=[C]S + [CH]=CCO	393
C-C	[CH]=CC(=O)S + [CH2]O	413
C-O	[CH2]C=CC(=O)S + [OH]	321
S-H	O=C([S])C=CCO + [H]	371
C-H	O=C(S)[C]=CCO + [H]	460
C-H	O=C(S)C=[C]CO + [H]	449
C-H	O=C(S)C=C[CH]O + [H]	289
O-H	[O]CC=CC(=O)S + [H]	442

**CN=CC(C)=O**

bond	radicals formed	bond dissociation enthalpy (kJ/mol)
C-N	[CH3] + CC(=O)C=[N]	315
C-C	[CH]=NC + C[C]=O	347
C-C	CN=C[C]=O + [CH3]	370
C-H	[CH2]N=CC(C)=O + [H]	358
C-H	CN=[C]C(C)=O + [H]	406
C-H	[CH2]C(=O)C=NC + [H]	401

**N#CCC(N)CF**

bond	radicals formed	bond dissociation enthalpy (kJ/mol)
C-C	[C]#N + [CH2]C(N)CF	505
C-C	[CH2]C#N + N[CH]CF	314
C-N	N#CC[CH]CF + [NH2]	372
C-C	N#CC[CH]N + [CH2]F	355
C-F	[CH2]C(N)CC#N + [F]	472
C-H	N#C[CH]C(N)CF + [H]	392
C-H	N#CC[C](N)CF + [H]	380
N-H	N#CCC([NH])CF + [H]	426
C-H	N#CCC(N)[CH]F + [H]	421

**C[Si](C)(C)CC#CO**

bond	radicals formed	bond dissociation enthalpy (kJ/mol)
C-Si	[CH3] + C[Si](C)CC#CO	389
C-Si	C[Si](C)C + [CH2]C#CO	340
C-C	[CH2][Si](C)(C)C + [C]#CO	492
C-O	[C]#CC[Si](C)(C)C + [OH]	492
C-H	[CH2][Si](C)(C)CC#CO + [H]	423
C-H	C[Si](C)(C)[CH]C#CO + [H]	367
O-H	C[Si](C)(C)CC#C[O] + [H]	285

**CC#Cc1cnn[nH]1**

bond	radicals formed	bond dissociation enthalpy (kJ/mol)
C-C	[CH3] + [C]#Cc1cnn[nH]1	519
C-C	[C]#CC + [c]1cnn[nH]1	619
C-H	[CH2]C#Cc1cnn[nH]1 + [H]	372
C-H	CC#Cc1[c]nn[nH]1 + [H]	503
N-H	CC#CC1=CN=N[N]1 + [H]	426